Proton affinities, computed (isolated molecules, 298.15 K, ±0.5 kcal/mol):

CCc1cccc(O)n1:

ion formed,atom,proton affinity (kcal/mol)
CCc1cccc(O)[nH+]1,N,223.0
CCc1cccc([OH2+])n1,O,179.0

CCc1cccc(S)n1:

ion formed,atom,proton affinity (kcal/mol)
CCc1cccc(S)[nH+]1,N,224.6
CCc1cccc([SH2+])n1,S,189.6

CSc1cccc(F)n1:

ion formed,atom,proton affinity (kcal/mol)
CSc1cccc(F)[nH+]1,N,213.7
C[SH+]c1cccc(F)n1,S,194.9